Effects of one substituent, calculated (isolated molecules, 298.15 K, ±2 kJ/mol)

Bond dissociation enthalpy

substituent: molecule, product, bond dissociation enthalpy (kJ/mol)
hydroxymethyl: O=C(CO)CBr, O=C([CH]Br)CO + [H], 378
mercapto: O=C(S)CBr, O=C(S)[CH]Br + [H], 389
allyl: C=CCC(=O)CBr, C=CCC(=O)[CH]Br + [H], 382
acetoxy: CC(=O)OC(=O)CBr, CC(=O)OC(=O)[CH]Br + [H], 389
H: O=CCBr, O=C[CH]Br + [H], 379
methoxy: COC(=O)CBr, COC(=O)[CH]Br + [H], 389
phenoxy: O=C(CBr)Oc1ccccc1, O=C([CH]Br)Oc1ccccc1 + [H], 389
2-hydroxyethyl: O=C(CBr)CCO, O=C([CH]Br)CCO + [H], 391
aminomethyl: NCC(=O)CBr, NCC(=O)[CH]Br + [H], 380
benzyl: O=C(CBr)Cc1ccccc1, O=C([CH]Br)Cc1ccccc1 + [H], 384

substituent: molecule, product, bond dissociation enthalpy (kJ/mol)
H: Cc1cccc(-c2ccccc2)c1, [CH2]c1cccc(-c2ccccc2)c1 + [H], 375
methyl: CCc1cccc(-c2ccccc2)c1, C[CH]c1cccc(-c2ccccc2)c1 + [H], 366
cyanomethyl: N#CCCc1cccc(-c2ccccc2)c1, N#CC[CH]c1cccc(-c2ccccc2)c1 + [H], 376
oxiranyl: c1ccc(-c2cccc(CC3CO3)c2)cc1, [CH](c1cccc(-c2ccccc2)c1)C1CO1 + [H], 367
fluoromethyl: FCCc1cccc(-c2ccccc2)c1, FC[CH]c1cccc(-c2ccccc2)c1 + [H], 376
hydroxymethyl: OCCc1cccc(-c2ccccc2)c1, OC[CH]c1cccc(-c2ccccc2)c1 + [H], 377
chloro: ClCc1cccc(-c2ccccc2)c1, Cl[CH]c1cccc(-c2ccccc2)c1 + [H], 362
carboxymethyl: O=C(O)CCc1cccc(-c2ccccc2)c1, O=C(O)C[CH]c1cccc(-c2ccccc2)c1 + [H], 372

Proton affinity

substituent: molecule, product, proton affinity (kJ/mol)
chloro: O=[N+]([O-])c1cc(Cl)no1, O=[N+]([O-])c1cc(Cl)[nH+]o1, 769
methoxy: COc1cc([N+](=O)[O-])on1, COc1cc([N+](=O)[O-])o[nH+]1, 810
amino: Nc1cc([N+](=O)[O-])on1, Nc1cc([N+](=O)[O-])o[nH+]1, 831
tert-butyl: CC(C)(C)c1cc([N+](=O)[O-])on1, CC(C)(C)c1cc([N+](=O)[O-])o[nH+]1, 829
ethyl: CCc1cc([N+](=O)[O-])on1, CCc1cc([N+](=O)[O-])o[nH+]1, 814
4-methylphenyl: Cc1ccc(-c2cc([N+](=O)[O-])on2)cc1, Cc1ccc(-c2cc([N+](=O)[O-])o[nH+]2)cc1, 839
phenyl: O=[N+]([O-])c1cc(-c2ccccc2)no1, O=[N+]([O-])c1cc(-c2ccccc2)[nH+]o1, 828
H: O=[N+]([O-])c1ccno1, O=[N+]([O-])c1cc[nH+]o1, 778
aminomethyl: NCc1cc([N+](=O)[O-])on1, NCc1cc([N+](=O)[O-])o[nH+]1, 836
methylsulfinyl: CS(=O)c1cc([N+](=O)[O-])on1, CS(=O)c1cc([N+](=O)[O-])o[nH+]1, 791
propynyl: CC#Cc1cc([N+](=O)[O-])on1, CC#Cc1cc([N+](=O)[O-])o[nH+]1, 818
methoxycarbonyl: COC(=O)c1cc([N+](=O)[O-])on1, COC(=O)c1cc([N+](=O)[O-])o[nH+]1, 791
methylsulfonyl: CS(=O)(=O)c1cc([N+](=O)[O-])on1, CS(=O)(=O)c1cc([N+](=O)[O-])o[nH+]1, 763
acetyl: CC(=O)c1cc([N+](=O)[O-])on1, CC(=O)c1cc([N+](=O)[O-])o[nH+]1, 778
ethynyl: C#Cc1cc([N+](=O)[O-])on1, C#Cc1cc([N+](=O)[O-])o[nH+]1, 791
hydroxy: O=[N+]([O-])c1cc(O)no1, O=[N+]([O-])c1cc(O)[nH+]o1, 789